# Computed reaction enthalpies from bond strengths (isolated molecules, 298.15 K, bond dissociation enthalpies in kcal/mol, machine-learned potential, ±0.5 kcal/mol)

COC(=O)C(N)C(C)=O + F (hydrogen fluoride) → COC(=O)C(N)F + CC=O (acetaldehyde)
Broken: C-C in COC(=O)C(N)C(C)=O 62.9, F-H in F (hydrogen fluoride) 136.3
Formed: C-F in COC(=O)C(N)F 98.0, C-H in CC=O (acetaldehyde) 89.1
ΔH = 199.2 - 187.1 = 12.1 kcal/mol

COC(=O)C(N)C(C)C + O (water) → NO (hydroxylamine) + COC(=O)CC(C)C
Broken: N-C in COC(=O)C(N)C(C)C 80.5, O-H in O (water) 118.6
Formed: N-O in NO (hydroxylamine) 63.6, C-H in COC(=O)CC(C)C 94.5
ΔH = 199.1 - 158.1 = 41.0 kcal/mol